Bond dissociation enthalpy by substituent, calculated (gas phase, 298.15 K, from a machine-learned potential, ±0.03 eV)

substituent     molecule             product                      bond dissociation enthalpy (eV)
2-furyl         COCC(CO)c1ccco1      [CH2]OC + OC[CH]c1ccco1      3.169
vinyl           C=CC(CO)COC          C=C[CH]CO + [CH2]OC          3.220
4-fluorophenyl  COCC(CO)c1ccc(F)cc1  [CH2]OC + OC[CH]c1ccc(F)cc1  3.345
amino           COCC(N)CO            [CH2]OC + N[CH]CO            3.564
silyl           COCC([SiH3])CO       [CH2]OC + OC[CH][SiH3]       3.642
cyclopropyl     COCC(CO)C1CC1        [CH2]OC + OC[CH]C1CC1        3.719
methyl          COCC(C)CO            [CH2]OC + C[CH]CO            3.795
bromo           COCC(Br)CO           [CH2]OC + OC[CH]Br           3.803
hydroxymethyl   COCC(CO)CO           [CH2]OC + OC[CH]CO           3.833
H               COCCCO               [CH2]OC + [CH2]CO            3.844
fluoro          COCC(F)CO            [CH2]OC + OC[CH]F            3.845

substituent  molecule                 product                         bond dissociation enthalpy (eV)
propynyl     CC#CCC(=O)C(=O)CCCO      CC#CCC(=O)[C]=O + [CH2]CCO      3.654
methyl       CCC(=O)C(=O)CCCO         CCC(=O)[C]=O + [CH2]CCO         3.705
H            CC(=O)C(=O)CCCO          CC(=O)[C]=O + [CH2]CCO          3.711
formyl       O=CCC(=O)C(=O)CCCO       O=[C]C(=O)CC=O + [CH2]CCO       3.721
phenyl       O=C(CCCO)C(=O)Cc1ccccc1  O=[C]C(=O)Cc1ccccc1 + [CH2]CCO  3.733
2-furyl      O=C(CCCO)C(=O)Cc1ccco1   O=[C]C(=O)Cc1ccco1 + [CH2]CCO   3.798
carbamoyl    NC(=O)CC(=O)C(=O)CCCO    NC(=O)CC(=O)[C]=O + [CH2]CCO    3.820

substituent  molecule                    product                            bond dissociation enthalpy (eV)
aminomethyl  CC(=O)OC(CN)Cc1ccc(N)cc1    [CH3] + NCC(Cc1ccc(N)cc1)O[C]=O    4.045
propynyl     CC#CC(Cc1ccc(N)cc1)OC(C)=O  CC#CC(Cc1ccc(N)cc1)O[C]=O + [CH3]  4.073
H            CC(=O)OCCc1ccc(N)cc1        [CH3] + Nc1ccc(CCO[C]=O)cc1        4.077
methylthio   CSC(Cc1ccc(N)cc1)OC(C)=O    CSC(Cc1ccc(N)cc1)O[C]=O + [CH3]    4.077
ethynyl      C#CC(Cc1ccc(N)cc1)OC(C)=O   C#CC(Cc1ccc(N)cc1)O[C]=O + [CH3]   4.098
cyanomethyl  CC(=O)OC(CC#N)Cc1ccc(N)cc1  [CH3] + N#CCC(Cc1ccc(N)cc1)O[C]=O  4.134